## Computed reaction enthalpies from bond strengths (isolated molecules, 298.15 K, bond dissociation enthalpies in kcal/mol, machine-learned potential, ±0.5 kcal/mol)

Cc1cc(C(=O)O)ns1 + S → O=C(O)S + Cc1ccns1: ΔH 6.2 kcal/mol
  broken: C-C in Cc1cc(C(=O)O)ns1 103.7, S-H in S 90.9
  formed: C-S in O=C(O)S 78.1, C-H in Cc1ccns1 110.3

CSCCC(C)S + S → CC(S)CS + CSC: ΔH 4.2 kcal/mol
  broken: C-C in CSCCC(C)S 81.1, S-H in S 90.9
  formed: C-S in CC(S)CS 74.3, C-H in CSC 93.5

NC(=O)CCCO + CCl → CCCCO + NC(=O)Cl: ΔH -0.7 kcal/mol
  broken: C-C in NC(=O)CCCO 89.5, C-Cl in CCl 83.6
  formed: C-C in CCCCO 89.4, C-Cl in NC(=O)Cl 84.4